Calculated acidities of CCC1CNC(C(C)=O)C1 (gas phase, 298.15 K, from a machine-learned potential, ±2 kJ/mol)

ion formed	atom	deprotonation enthalpy (kJ/mol)
[CH2-]C(=O)C1CC(CC)CN1	C	1515
CCC1CN[C-](C(C)=O)C1	C	1539